# Geometry and vibrations of CC(C)(C)[C@]1(Cl)CCO[C@H]1NN, C8H17ClN2O, computed (gas phase, Å, at the energy minimum)

Harmonic vibrations (cm^-1): 59, 92, 115, 154, 175, 204, 229, 245, 264, 277, 298, 326, 337, 341, 348, 367, 405, 430, 534, 547, 575, 640, 697, 801, 822, 869, 936, 953, 955, 956, 970, 976, 983, 1039, 1042, 1063, 1100, 1113, 1152, 1178, 1222, 1231, 1252, 1257, 1276, 1286, 1322, 1332, 1365, 1386, 1397, 1403, 1406, 1432, 1482, 1493, 1496, 1501, 1511, 1518, 1526, 1532, 1536, 1676, 3031, 3036, 3039, 3044, 3053, 3067, 3098, 3109, 3113, 3119, 3121, 3123, 3143, 3143, 3463, 3541, 3573
Zero-point energy: 160.4 kcal/mol
Entropy at 298.15 K (vibrations below 60 cm^-1 counted as 60): 466.7 J/(mol K)
Rotational constants (GHz): 1.039, 0.718, 0.634

29
CC(C)(C)[C@]1(Cl)CCO[C@H]1NN
C -0.430 -0.014 2.023
C 0.520 0.657 1.023
C 0.534 2.161 1.300
C 1.922 0.095 1.267
C 0.037 0.404 -0.427
Cl 1.305 0.964 -1.604
C -1.250 1.121 -0.830
C -1.678 0.381 -2.092
O -1.139 -0.937 -1.981
C -0.336 -1.041 -0.798
N 0.757 -1.936 -0.980
N 0.355 -3.233 -1.425
H -0.334 -1.099 2.001
H -0.166 0.318 3.027
H -1.475 0.248 1.856
H -0.469 2.587 1.280
H 1.151 2.690 0.575
H 0.950 2.339 2.292
H 1.975 -0.959 1.004
H 2.671 0.633 0.689
H 2.165 0.207 2.324
H -1.101 2.184 -0.993
H -1.990 0.986 -0.040
H -1.268 0.850 -2.986
H -2.762 0.318 -2.189
H -0.965 -1.447 -0.000
H 1.389 -1.565 -1.677
H 0.084 -3.764 -0.609
H -0.454 -3.150 -2.032